# Reaction enthalpies from bond strengths (computed, isolated molecules, 298.15 K, bond dissociation enthalpies in kcal/mol, ±0.7 kcal/mol)

COC(=O)c1ccc2ccc(SC)cc2n1 + chlorine, ClCl → COC(=O)c1ccc2c(Cl)cc(SC)cc2n1 + hydrogen chloride, Cl
Broken: C-H in COC(=O)c1ccc2ccc(SC)cc2n1 113.0, Cl-Cl in chlorine, ClCl 57.8
Formed: C-Cl in COC(=O)c1ccc2c(Cl)cc(SC)cc2n1 96.5, H-Cl in hydrogen chloride, Cl 103.0
ΔH = 170.8 - 199.5 = -28.7 kcal/mol